Computed conformers of OC[C@H]1C[N@]1Cl (gas phase, atoms numbered as in the SMILES, hydrogens last, machine-learned potential, ±0.1 kcal/mol)

conformer: shape | energy above the lowest (kcal/mol)
1: H7-O1-C2-C3 -54°; O1-C2-C3-C4 -30° | 0.00
2: H7-O1-C2-C3 -62°; O1-C2-C3-C4 88° | 2.23
3: H7-O1-C2-C3 176°; O1-C2-C3-C4 85° | 2.48
4: H7-O1-C2-C3 174°; O1-C2-C3-C4 -160° | 2.62